## Calculated bond dissociation enthalpies (isolated molecules, 298.15 K, some bonds left out, ±1.9 kJ/mol)

### COOCCCCN

{"bond": "C-H", "radicals_formed": "COOCC[CH]CN + [H] (hydrogen atom)", "bond_dissociation_enthalpy_kj_per_mol": 415}
{"bond": "C-H", "radicals_formed": "COOC[CH]CCN + [H] (hydrogen atom)", "bond_dissociation_enthalpy_kj_per_mol": 414}
{"bond": "N-H", "radicals_formed": "COOCCCC[NH] + [H] (hydrogen atom)", "bond_dissociation_enthalpy_kj_per_mol": 414}
{"bond": "C-H", "radicals_formed": "COOCCC[CH]N + [H] (hydrogen atom)", "bond_dissociation_enthalpy_kj_per_mol": 386}
{"bond": "C-C", "radicals_formed": "[CH2]COOC + [CH2]CN", "bond_dissociation_enthalpy_kj_per_mol": 379}
{"bond": "C-N", "radicals_formed": "[CH2]CCCOOC + [NH2] (amino radical)", "bond_dissociation_enthalpy_kj_per_mol": 358}
{"bond": "C-C", "radicals_formed": "[CH2]CCOOC + [CH2]N", "bond_dissociation_enthalpy_kj_per_mol": 342}
{"bond": "C-O", "radicals_formed": "CO[O] + [CH2]CCCN", "bond_dissociation_enthalpy_kj_per_mol": 290}
{"bond": "C-O", "radicals_formed": "[CH3] (methyl radical) + NCCCCO[O]", "bond_dissociation_enthalpy_kj_per_mol": 277}
{"bond": "O-O", "radicals_formed": "C[O] (methoxy radical) + NCCCC[O]", "bond_dissociation_enthalpy_kj_per_mol": 159}

### COOCCCCO

{"bond": "O-H", "radicals_formed": "COOCCCC[O] + [H] (hydrogen atom)", "bond_dissociation_enthalpy_kj_per_mol": 447}
{"bond": "C-H", "radicals_formed": "COOCC[CH]CO + [H] (hydrogen atom)", "bond_dissociation_enthalpy_kj_per_mol": 413}
{"bond": "C-H", "radicals_formed": "COOC[CH]CCO + [H] (hydrogen atom)", "bond_dissociation_enthalpy_kj_per_mol": 413}
{"bond": "C-O", "radicals_formed": "[CH2]CCCOOC + [OH] (hydroxyl radical)", "bond_dissociation_enthalpy_kj_per_mol": 401}
{"bond": "C-H", "radicals_formed": "COOCCC[CH]O + [H] (hydrogen atom)", "bond_dissociation_enthalpy_kj_per_mol": 395}
{"bond": "C-C", "radicals_formed": "[CH2]COOC + [CH2]CO", "bond_dissociation_enthalpy_kj_per_mol": 386}
{"bond": "C-C", "radicals_formed": "[CH2]CCOOC + [CH2]O", "bond_dissociation_enthalpy_kj_per_mol": 367}
{"bond": "C-O", "radicals_formed": "CO[O] + [CH2]CCCO", "bond_dissociation_enthalpy_kj_per_mol": 296}
{"bond": "C-O", "radicals_formed": "[CH3] (methyl radical) + [O]OCCCCO", "bond_dissociation_enthalpy_kj_per_mol": 284}
{"bond": "O-O", "radicals_formed": "C[O] (methoxy radical) + [O]CCCCO", "bond_dissociation_enthalpy_kj_per_mol": 163}

### CSCCCCC#N

{"bond": "C-C", "radicals_formed": "[CH2]CCCSC + [C]#N", "bond_dissociation_enthalpy_kj_per_mol": 510}
{"bond": "C-H", "radicals_formed": "CSCC[CH]CC#N + [H] (hydrogen atom)", "bond_dissociation_enthalpy_kj_per_mol": 415}
{"bond": "C-H", "radicals_formed": "CSC[CH]CCC#N + [H] (hydrogen atom)", "bond_dissociation_enthalpy_kj_per_mol": 410}
{"bond": "C-H", "radicals_formed": "CSCCC[CH]C#N + [H] (hydrogen atom)", "bond_dissociation_enthalpy_kj_per_mol": 392}
{"bond": "C-H", "radicals_formed": "[CH2]SCCCCC#N + [H] (hydrogen atom)", "bond_dissociation_enthalpy_kj_per_mol": 391}
{"bond": "C-H", "radicals_formed": "CS[CH]CCCC#N + [H] (hydrogen atom)", "bond_dissociation_enthalpy_kj_per_mol": 386}
{"bond": "C-C", "radicals_formed": "[CH2]CSC + [CH2]CC#N", "bond_dissociation_enthalpy_kj_per_mol": 377}
{"bond": "C-C", "radicals_formed": "[CH2]CCSC + [CH2]C#N", "bond_dissociation_enthalpy_kj_per_mol": 351}
{"bond": "C-C", "radicals_formed": "[CH2]SC + [CH2]CCC#N", "bond_dissociation_enthalpy_kj_per_mol": 344}
{"bond": "C-S", "radicals_formed": "[CH3] (methyl radical) + N#CCCCC[S]", "bond_dissociation_enthalpy_kj_per_mol": 308}
{"bond": "C-S", "radicals_formed": "C[S] + [CH2]CCCC#N", "bond_dissociation_enthalpy_kj_per_mol": 305}